**Calculated geometry and vibrations of NC(=O)[C@H]1CC[C@@H]2OC[C@H]2C1, C8H13NO2 (isolated molecules, Å, at the energy minimum)**

Vibrational wavenumbers, cm⁻¹: 26, 87, 132, 168, 209, 251, 290, 322, 348, 369, 461, 508, 536, 591, 619, 703, 767, 804, 838, 853, 924, 929, 949, 974, 995, 1029, 1055, 1072, 1092, 1111, 1151, 1162, 1180, 1198, 1240, 1246, 1269, 1284, 1302, 1311, 1333, 1351, 1356, 1369, 1423, 1431, 1451, 1495, 1505, 1509, 1523, 1626, 1763, 2970, 3018, 3029, 3037, 3045, 3046, 3049, 3092, 3101, 3105, 3127, 3610, 3755
Zero-point energy: 5.671 eV
Entropy at 298.15 K (vibrations below 60 cm^-1 counted as 60): 414.3 J/(mol K)
Rotational constants (GHz): 2.587, 0.649, 0.590

24
NC(=O)[C@H]1CC[C@@H]2OC[C@H]2C1
H 2.3339 -0.5545 0.4139
C 1.0228 2.7491 -0.3981
H -1.8325 -2.0352 2.3361
H -1.3864 0.8665 -0.7962
H -3.1674 -2.6505 1.4194
H 1.3052 3.5353 0.2969
H -1.5662 1.1857 0.9328
H 0.6652 -2.3553 -0.1047
H 2.4506 -1.0201 -1.2905
H 0.0408 -1.4182 -1.4458
C -0.5955 -0.7041 0.4733
C -0.8926 0.7860 0.1730
O 2.1854 2.0154 -0.8939
N -2.3206 -2.1138 1.4664
O -2.4681 -1.5975 -0.7239
H 0.8291 0.7899 -1.8613
H -0.2384 -0.7652 1.5063
C 1.3581 0.8258 -0.8985
C 1.8069 -0.5590 -0.5417
C -1.8756 -1.5067 0.3345
C 0.4680 1.4326 0.1581
H 0.9564 1.2748 1.1237
H 0.4454 3.1564 -1.2320
C 0.4756 -1.3372 -0.4480